## Computed tautomeric equilibria (gas phase, 298.15 K, from a machine-learned potential, ±0.5 kcal/mol)

| tautomer A | tautomer B | ΔH (A to B) (kcal/mol) | ΔG (A to B) (kcal/mol) | B at equilibrium (%) |
| --- | --- | --- | --- | --- |
| COC(O)=C1CCC(C(C)C)CC1 | COC(=O)C1CCC(C(C)C)CC1 | -28.0 | -27.6 | >99 |
| COC(CCl)(CC(=N)O)OC | COC(CCl)(CC(N)=O)OC | -13.1 | -13.2 | >99 |
| COC(C=C(N)O)(CCl)OC | COC(CCl)(CC(N)=O)OC | -18.4 | -18.2 | >99 |
| CS(=O)(=O)c1cccc(N=CCO)c1 | CS(=O)(=O)c1cccc(NCC=O)c1 | -5.1 | -5.2 | >99 |
| CS(=O)(=O)c1cccc(NC=CO)c1 | CS(=O)(=O)c1cccc(NCC=O)c1 | -6.4 | -5.5 | >99 |
| C=C(O)OC(C)CC(=O)O | CC(=O)OC(C)CC(=O)O | -24.8 | -26.3 | >99 |
| C=C(O)OC(C)C=C(O)O | CC(=O)OC(C)CC(=O)O | -49.9 | -51.3 | >99 |
| CC(=O)OC(C)C=C(O)O | CC(=O)OC(C)CC(=O)O | -20.0 | -21.0 | >99 |
| NC(=C(O)NCC(=O)O)c1ccncc1 | NC(C(=O)NCC(=O)O)c1ccncc1 | -22.6 | -22.8 | >99 |
| NC(C(O)=NCC(=O)O)c1ccncc1 | NC(C(=O)NCC(=O)O)c1ccncc1 | -13.0 | -13.5 | >99 |
| NC(C(=O)N=CC(=O)O)C1C=CNC=C1 | NC(C(=O)NCC(=O)O)c1ccncc1 | -39.2 | -39.6 | >99 |
| NC(C(=O)NC=C(O)O)c1ccncc1 | NC(C(=O)NCC(=O)O)c1ccncc1 | -22.7 | -23.6 | >99 |
| CC=C1C=NC(=S)C=N1 | C=Cc1cnc(S)cn1 | -14.5 | -14.4 | >99 |
| C=Cc1c[nH]c(=S)cn1 | C=Cc1cnc(S)cn1 | -2.2 | -2.8 | >99 |
| CCCC(CN)C(=N)O | CCCC(CN)C(N)=O | -11.0 | -11.5 | >99 |
| CCCC(CN)=C(N)O | CCCC(CN)C(N)=O | -20.6 | -20.5 | >99 |
| C=CCC=Cc1cccc(C(=C)O)c1 | C=CCC=Cc1cccc(C(C)=O)c1 | -12.4 | -12.7 | >99 |